Enthalpies of isomers, computed (isolated molecules, 298.15 K, machine-learned potential, ±0.3 kcal/mol)

C10H20ClN3O2:

isomer: ΔH relative to the lowest isomer listed (kcal/mol)
CC[C@@]1(CCl)CN(C(=O)[C@H](N)O)CCCN1: 0.0
CC[C@@]1(CCl)CN(C(=O)[C@@H](N)O)CCCN1: 0.7

C7H12O:

C/C=C/[C@@H](C=O)CC: 0.0
CC(C)/C=C/CC=O: 0.5
C=C[C@@H](C=O)C(C)C: 1.7
C=C/C=C/[C@@H](O)CC: 7.3
O/C=C\CC1CCC1: 15.6
C=C[C@@H](O)C1CCC1: 17.3
C=COC/C=C/CC: 18.8
C/C=C/OCC1CC1: 25.1

C10H15NO2S2:

O=C[C@@]12C[C@H](O)SC[C@@H]3CC[C@@]31NCS2: 0.0
O=C[C@@]12C[C@@H](O)SC[C@H]3CC[C@]31NCS2: 1.5
O=C[C@@]12C[C@@H](O)SC[C@@H]3CC[C@]31NCS2: 2.6
O=C[C@@]12C[C@@H](O)SC[C@H]3CC[C@@]31NCS2: 23.1